# Reaction enthalpies from bond strengths (calculated, gas phase, 298.15 K, bond dissociation enthalpies in kcal/mol, ±0.6 kcal/mol)

CC(=O)Nc1cccc(C=O)c1 + hydrogen bromide (Br) -> bromomethane (CBr) + O=CNc1cccc(C=O)c1; broken C-C in CC(=O)Nc1cccc(C=O)c1 88.4, Br-H in hydrogen bromide (Br) 87.2; formed C-Br in bromomethane (CBr) 70.2, C-H in O=CNc1cccc(C=O)c1 94.3; ΔH 175.6 - 164.5 = 11.1 kcal/mol